# Conformers (computed, isolated molecules, atoms numbered as in the SMILES, hydrogens last, ±0.004 eV)

## C=CCCO/C=C/CC(C)=O

| conformer | shape | relative energy (eV) |
| --- | --- | --- |
| 1 | C1-C2-C3-C4 -115°; C2-C3-C4-O5 -177°; C3-C4-O5-C6 -179°; C4-O5-C6-C7 0°; C6-C7-C8-C9 114° | 0.000 |
| 2 | C1-C2-C3-C4 -117°; C2-C3-C4-O5 -176°; C3-C4-O5-C6 179°; C4-O5-C6-C7 0°; C6-C7-C8-C9 -116° | 0.000 |
| 3 | C1-C2-C3-C4 115°; C2-C3-C4-O5 175°; C3-C4-O5-C6 177°; C4-O5-C6-C7 1°; C6-C7-C8-C9 127° | 0.004 |
| 4 | C1-C2-C3-C4 121°; C2-C3-C4-O5 -65°; C3-C4-O5-C6 -178°; C4-O5-C6-C7 -1°; C6-C7-C8-C9 -128° | 0.018 |
| 5 | C1-C2-C3-C4 -1°; C2-C3-C4-O5 -180°; C3-C4-O5-C6 179°; C4-O5-C6-C7 0°; C6-C7-C8-C9 -116° | 0.020 |

## COC(=O)CCCOC(C)=O

| conformer | shape | relative energy (eV) |
| --- | --- | --- |
| 1 | C1-O2-C3-O4 -1°; O2-C3-C5-C6 -139°; C3-C5-C6-C7 73°; C5-C6-C7-O8 -60°; C6-C7-O8-C9 -82° | 0.000 |
| 2 | C1-O2-C3-O4 -3°; O2-C3-C5-C6 -166°; C3-C5-C6-C7 79°; C5-C6-C7-O8 -80°; C6-C7-O8-C9 90° | 0.011 |
| 3 | C1-O2-C3-O4 -1°; O2-C3-C5-C6 168°; C3-C5-C6-C7 -67°; C5-C6-C7-O8 -57°; C6-C7-O8-C9 -81° | 0.011 |
| 4 | C1-O2-C3-O4 1°; O2-C3-C5-C6 -167°; C3-C5-C6-C7 68°; C5-C6-C7-O8 61°; C6-C7-O8-C9 178° | 0.019 |
| 5 | C1-O2-C3-O4 -1°; O2-C3-C5-C6 164°; C3-C5-C6-C7 -69°; C5-C6-C7-O8 -62°; C6-C7-O8-C9 178° | 0.020 |

## C#C[C@@H]1C[C@@H](S(C)(=O)=O)C(=O)O1

| conformer | shape | relative energy (eV) |
| --- | --- | --- |
| 1 | C4-C5-S6-C7 177° | 0.000 |
| 2 | C4-C5-S6-C7 179° | 0.037 |
| 3 | C4-C5-S6-C7 82° | 0.165 |
| 4 | C4-C5-S6-C7 -59° | 0.263 |

## C#C[C@@H]1C[C@H](S(C)(=O)=O)C(=O)O1

| conformer | shape | relative energy (eV) |
| --- | --- | --- |
| 1 | C4-C5-S6-C7 -178° | 0.000 |
| 2 | C4-C5-S6-C7 179° | 0.033 |
| 3 | C4-C5-S6-C7 -82° | 0.106 |
| 4 | C4-C5-S6-C7 58° | 0.224 |
| 5 | C4-C5-S6-C7 68° | 0.268 |

## C1CC[C@@H]2[C@@H]3OCNC[C@@H]3CCC[C@H]2NC1

| conformer | shape | relative energy (eV) |
| --- | --- | --- |
| 1 | C4 on C5 equatorial; C11 on C10 axial | 0.000 |
| 2 | differs in other angles | 0.108 |
| 3 | C4 on C5 equatorial; C11 on C10 axial | 0.121 |
| 4 | differs in other angles | 0.200 |
| 5 | C4 on C5 equatorial; C11 on C10 axial | 0.334 |

## CC(C)CC(=O)/N=C/c1ccc(F)cc1

| conformer | shape | relative energy (eV) |
| --- | --- | --- |
| 1 | C1-C2-C4-C5 -68°; C2-C4-C5-O6 -13°; C4-C5-N7-C8 -140°; N7-C8-C9-C10 0° | 0.000 |
| 2 | C1-C2-C4-C5 -63°; C2-C4-C5-O6 -60°; C4-C5-N7-C8 134°; N7-C8-C9-C10 179° | 0.032 |
| 3 | C1-C2-C4-C5 -173°; C2-C4-C5-O6 71°; C4-C5-N7-C8 -136°; N7-C8-C9-C10 1° | 0.033 |
| 4 | C1-C2-C4-C5 173°; C2-C4-C5-O6 108°; C4-C5-N7-C8 -179°; N7-C8-C9-C10 -1° | 0.049 |